# Conformers (computed, gas phase, atoms numbered as in the SMILES, hydrogens last, ±0.004 eV)

## C[C@H]1CCNC[C@@H]1N(C)C

conformer: shape | relative energy (eV)
1: C6-C7-N8-C9 -56°; C1 on C2 equatorial; N8 on C7 equatorial | 0.000
2: C6-C7-N8-C9 71°; C1 on C2 equatorial; N8 on C7 equatorial | 0.032
3: C6-C7-N8-C9 -82°; C1 on C2 equatorial; N8 on C7 equatorial | 0.088
4: C6-C7-N8-C9 158°; C1 on C2 axial; N8 on C7 axial | 0.176
5: C6-C7-N8-C9 88°; C1 on C2 equatorial; N8 on C7 equatorial | 0.205

## CC[C@H](C)Oc1ccc(F)c([N+](=O)[O-])c1F

1: C1-C2-C3-C4 -177°; C2-C3-O5-C6 -162°; C3-O5-C6-C7 5°; C9-C11-N12-O13 119° | 0.000
2: C1-C2-C3-C4 -176°; C2-C3-O5-C6 -162°; C3-O5-C6-C7 -115°; C9-C11-N12-O13 122° | 0.006
3: C1-C2-C3-C4 -74°; C2-C3-O5-C6 -76°; C3-O5-C6-C7 -6°; C9-C11-N12-O13 62° | 0.026
4: C1-C2-C3-C4 -64°; C2-C3-O5-C6 -162°; C3-O5-C6-C7 5°; C9-C11-N12-O13 -61° | 0.029
5: C1-C2-C3-C4 -176°; C2-C3-O5-C6 -165°; C3-O5-C6-C7 77°; C9-C11-N12-O13 -121° | 0.030

## CO[C@](O)(CCO)CSC

1: C1-O2-C3-O4 -59°; O2-C3-O4-H14 -77°; O2-C3-C5-C6 53°; C3-C5-C6-O7 63°; C5-C6-O7-H19 -166°; hydrogen bond O4-H···O7 1.90 Å | 0.000
2: C1-O2-C3-O4 58°; O2-C3-O4-H14 67°; O2-C3-C5-C6 172°; C3-C5-C6-O7 -74°; C5-C6-O7-H19 50°; hydrogen bond O7-H···O4 1.98 Å | 0.024
3: C1-O2-C3-O4 59°; O2-C3-O4-H14 71°; O2-C3-C5-C6 177°; C3-C5-C6-O7 -178°; C5-C6-O7-H19 174° | 0.070
4: C1-O2-C3-O4 -62°; O2-C3-O4-H14 87°; O2-C3-C5-C6 56°; C3-C5-C6-O7 -77°; C5-C6-O7-H19 51°; hydrogen bond O7-H···O2 2.00 Å | 0.085
5: C1-O2-C3-O4 62°; O2-C3-O4-H14 -160°; O2-C3-C5-C6 -170°; C3-C5-C6-O7 -59°; C5-C6-O7-H19 175°; hydrogen bond O4-H···O7 1.93 Å | 0.086

## NC(=O)c1n[nH]c(NO)n1

1: H11-N1-C2-O3 -2°; N1-C2-C4-N5 179°; N6-C7-N8-O9 -27°; C7-N8-O9-H15 129° | 0.000
2: H11-N1-C2-O3 -180°; N1-C2-C4-N5 0°; N6-C7-N8-O9 28°; C7-N8-O9-H15 -130° | 0.020
3: H11-N1-C2-O3 2°; N1-C2-C4-N5 -1°; N6-C7-N8-O9 -37°; C7-N8-O9-H15 -65° | 0.154
4: H11-N1-C2-O3 177°; N1-C2-C4-N5 3°; N6-C7-N8-O9 172°; C7-N8-O9-H15 19°; hydrogen bond O9-H···N10 2.08 Å | 0.185
5: H11-N1-C2-O3 0°; N1-C2-C4-N5 -179°; N6-C7-N8-O9 161°; C7-N8-O9-H15 43° | 0.239